**Conformers, calculated (isolated molecules, atoms numbered as in the SMILES, hydrogens last, ±0.1 kcal/mol)**

COC(=O)[C@H](CO)CCl

conformer	shape	energy above the lowest (kcal/mol)
1	C1-O2-C3-O4 1°; O2-C3-C5-C6 175°; C3-C5-C6-O7 63°; C5-C6-O7-H16 -68°; C3-C5-C8-Cl9 59°; hydrogen bond O7-H···O4 2.14 Å	0.00
2	C1-O2-C3-O4 0°; O2-C3-C5-C6 -171°; C3-C5-C6-O7 -64°; C5-C6-O7-H16 68°; C3-C5-C8-Cl9 -170°; hydrogen bond O7-H···O4 2.14 Å	0.09
3	C1-O2-C3-O4 -1°; O2-C3-C5-C6 -177°; C3-C5-C6-O7 60°; C5-C6-O7-H16 -69°; C3-C5-C8-Cl9 -174°; hydrogen bond O7-H···O4 2.15 Å	0.90
4	C1-O2-C3-O4 2°; O2-C3-C5-C6 178°; C3-C5-C6-O7 175°; C5-C6-O7-H16 174°; C3-C5-C8-Cl9 58°	1.41
5	C1-O2-C3-O4 -2°; O2-C3-C5-C6 -4°; C3-C5-C6-O7 67°; C5-C6-O7-H16 -70°; C3-C5-C8-Cl9 66°	1.73

COC(=O)[C@H](CO)CF

conformer	shape	energy above the lowest (kcal/mol)
1	C1-O2-C3-O4 2°; O2-C3-C5-C6 -129°; C3-C5-C6-O7 -66°; C5-C6-O7-H16 51°; C3-C5-C8-F9 -61°; hydrogen bond O7-H···O4 2.05 Å	0.00
2	C1-O2-C3-O4 -2°; O2-C3-C5-C6 -4°; C3-C5-C6-O7 66°; C5-C6-O7-H16 -69°; C3-C5-C8-F9 66°	1.20
3	C1-O2-C3-O4 -2°; O2-C3-C5-C6 -57°; C3-C5-C6-O7 -58°; C5-C6-O7-H16 -83°; C3-C5-C8-F9 178°	1.40
4	C1-O2-C3-O4 -1°; O2-C3-C5-C6 -76°; C3-C5-C6-O7 164°; C5-C6-O7-H16 55°; C3-C5-C8-F9 179°	1.61
5	C1-O2-C3-O4 -2°; O2-C3-C5-C6 64°; C3-C5-C6-O7 -73°; C5-C6-O7-H16 53°; C3-C5-C8-F9 -58°	1.94

COC(=O)[C@H](CO)COC(F)(F)F

conformer	shape	energy above the lowest (kcal/mol)
1	C1-O2-C3-O4 1°; O2-C3-C5-C6 -175°; C3-C5-C6-O7 -63°; C5-C6-O7-H20 69°; C3-C5-C8-O9 -170°; hydrogen bond O7-H···O4 2.15 Å	0.00
2	C1-O2-C3-O4 2°; O2-C3-C5-C6 177°; C3-C5-C6-O7 175°; C5-C6-O7-H20 174°; C3-C5-C8-O9 58°	1.27
3	C1-O2-C3-O4 -1°; O2-C3-C5-C6 -11°; C3-C5-C6-O7 69°; C5-C6-O7-H20 -69°; C3-C5-C8-O9 67°	1.51
4	C1-O2-C3-O4 -4°; O2-C3-C5-C6 -57°; C3-C5-C6-O7 -45°; C5-C6-O7-H20 -61°; C3-C5-C8-O9 78°; hydrogen bond O7-H···O9 2.10 Å	1.86
5	C1-O2-C3-O4 -1°; O2-C3-C5-C6 -70°; C3-C5-C6-O7 160°; C5-C6-O7-H20 57°; C3-C5-C8-O9 179°; hydrogen bond O7-H···O9 2.11 Å	2.12

COC(=O)[C@H](CO)CP(C)C

conformer	shape	energy above the lowest (kcal/mol)
1	C1-O2-C3-O4 1°; O2-C3-C5-C6 -159°; C3-C5-C6-O7 -67°; C5-C6-O7-H18 61°; C3-C5-C8-P9 -178°; hydrogen bond O7-H···O4 2.09 Å	0.00
2	C1-O2-C3-O4 5°; O2-C3-C5-C6 -138°; C3-C5-C6-O7 -66°; C5-C6-O7-H18 53°; C3-C5-C8-P9 -52°; hydrogen bond O7-H···O4 2.05 Å	0.06
3	C1-O2-C3-O4 6°; O2-C3-C5-C6 -149°; C3-C5-C6-O7 55°; C5-C6-O7-H18 -75°; C3-C5-C8-P9 -52°	0.83
4	C1-O2-C3-O4 1°; O2-C3-C5-C6 -144°; C3-C5-C6-O7 162°; C5-C6-O7-H18 75°; C3-C5-C8-P9 179°	1.75
5	C1-O2-C3-O4 0°; O2-C3-C5-C6 -177°; C3-C5-C6-O7 62°; C5-C6-O7-H18 -68°; C3-C5-C8-P9 -138°; hydrogen bond O7-H···O4 2.16 Å	2.19

COC(=O)[C@H](CO)C[S@@](C)=O

conformer	shape	energy above the lowest (kcal/mol)
1	C1-O2-C3-O4 -2°; O2-C3-C5-C6 -45°; C3-C5-C6-O7 -57°; C5-C6-O7-H18 -82°; C3-C5-C8-S9 84°; hydrogen bond O7-H···O11 1.78 Å	0.00
2	C1-O2-C3-O4 -2°; O2-C3-C5-C6 -56°; C3-C5-C6-O7 -72°; C5-C6-O7-H18 -84°; C3-C5-C8-S9 175°; hydrogen bond O7-H···O11 1.95 Å	0.26
3	C1-O2-C3-O4 2°; O2-C3-C5-C6 -128°; C3-C5-C6-O7 -67°; C5-C6-O7-H18 53°; C3-C5-C8-S9 -68°; hydrogen bond O7-H···O4 2.08 Å	2.05
4	C1-O2-C3-O4 1°; O2-C3-C5-C6 49°; C3-C5-C6-O7 159°; C5-C6-O7-H18 77°; C3-C5-C8-S9 -170°; hydrogen bond O7-H···O11 1.86 Å	2.22
5	C1-O2-C3-O4 8°; O2-C3-C5-C6 175°; C3-C5-C6-O7 63°; C5-C6-O7-H18 -66°; C3-C5-C8-S9 65°; hydrogen bond O7-H···O4 2.10 Å	2.31